## Reaction thermochemistry, calculated (gas phase, 298.15 K, from a machine-learned potential, ±3 kJ/mol)

reaction	reaction enthalpy (kJ/mol)	ΔG (kJ/mol)
COC(=O)C1CCCC(CN)N1 + C (methane) ⇌ CN (methylamine) + COC(=O)C1CCCC(C)N1	21.9	13.8
COC(=O)C1CCCC(CN)N1 + O (water) ⇌ CO (methanol) + NCC1CCCC(C(=O)O)N1	20.6	15.5
COC(=O)C1CCCC(CN)N1 + ClCl (chlorine) ⇌ COC(=O)C1CCC(Cl)C(CN)N1 + Cl (hydrogen chloride)	-133.3	-129.5
COC(=O)C1CCCC(CN)N1 + ClCl (chlorine) ⇌ COC(=O)C1NC(CN)CCC1Cl + Cl (hydrogen chloride)	-126.6	-124.2
COC(=O)C1CCCC(CO)N1 ⇌ C=C1CCCC(C(=O)OC)N1 + O (water)	23.4	-24.0
COC(=O)C1CCCC(CO)N1 + ClCl (chlorine) ⇌ COC(=O)C1CCCC(Cl)(CO)N1 + Cl (hydrogen chloride)	-162.4	-158.5
COC(=O)C1CCCC(CO)N1 + ClCl (chlorine) ⇌ COC(=O)C1CC(Cl)CC(CO)N1 + Cl (hydrogen chloride)	-129.8	-126.7
COC(=O)C1CCCC(CO)N1 + C (methane) ⇌ CO (methanol) + COC(=O)C1CCCC(C)N1	28.2	19.6
COC(=O)C1CCCC(Cl)N1 + O (water) ⇌ CO (methanol) + O=C(O)C1CCCC(Cl)N1	18.8	13.8
COC(=O)C1CCCC(Cl)N1 + C (methane) ⇌ CC1CCCC(Cl)N1 + COC=O (methyl formate)	27.8	19.4
COC(=O)C1CCCC(Cl)N1 + O (water) ⇌ COC(=O)C1CCCC(O)N1 + Cl (hydrogen chloride)	19.9	24.5
COC(=O)C1CCCC(Cl)N1 + ClCl (chlorine) ⇌ COC(=O)C1CC(Cl)CC(Cl)N1 + Cl (hydrogen chloride)	-131.5	-129.1
COC(=O)C1CCCC(N(C)C)N1 + O (water) ⇌ CN(C)C1CCCC(C(=O)O)N1 + CO (methanol)	21.2	16.2
COC(=O)C1CCCC(N(C)C)N1 + ClCl (chlorine) ⇌ COC(=O)C1NC(N(C)C)CCC1Cl + Cl (hydrogen chloride)	-128.7	-127.2
COC(=O)C1CCCC(N(C)C)N1 + ClCl (chlorine) ⇌ COC(=O)C1(Cl)CCCC(N(C)C)N1 + Cl (hydrogen chloride)	-145.3	-144.0
COC(=O)C1CCCC(N(C)C)N1 + C (methane) ⇌ CC1CCCC(N(C)C)N1 + COC=O (methyl formate)	29.6	20.5
COC(=O)C1CCCC(O)N1 ⇌ COC(=O)C1CCC=CN1 + O (water)	46.8	-3.8
COC(=O)C1CCCC(O)N1 + ClCl (chlorine) ⇌ O=C(OCCl)C1CCCC(O)N1 + Cl (hydrogen chloride)	-118.4	-114.8
COC(=O)C1CCCC(O)N1 + ClCl (chlorine) ⇌ COC(=O)C1CCC(Cl)C(O)N1 + Cl (hydrogen chloride)	-133.0	-131.9
COC(=O)C1CCCC(O)N1 + C (methane) ⇌ CC1CCCC(O)N1 + COC=O (methyl formate)	32.0	21.4
COC(=O)C1CCCC(OC(C)=O)N1 + O (water) ⇌ CC(=O)O (acetic acid) + COC(=O)C1CCCC(O)N1	19.1	10.4
COC(=O)C1CCCC(OC(C)=O)N1 + ClCl (chlorine) ⇌ COC(=O)C1(Cl)CCCC(OC(C)=O)N1 + Cl (hydrogen chloride)	-138.1	-137.8
COC(=O)C1CCCC(OC(C)=O)N1 + O (water) ⇌ CC(=O)OC1CCCC(C(=O)O)N1 + CO (methanol)	25.9	17.3
COC(=O)C1CCCC(S(C)(=O)=O)N1 + O (water) ⇌ CO (methanol) + CS(=O)(=O)C1CCCC(C(=O)O)N1	22.2	15.4
COC(=O)C1CCCC(S(C)(=O)=O)N1 + C (methane) ⇌ CC1CCCC(S(C)(=O)=O)N1 + COC=O (methyl formate)	26.4	16.9
COC(=O)C1CCCC(S(C)(=O)=O)N1 + ClCl (chlorine) ⇌ COC(=O)C1CCCC(S(=O)(=O)CCl)N1 + Cl (hydrogen chloride)	-94.0	-92.1
COC(=O)C1CCCC(S(C)(=O)=O)N1 + ClCl (chlorine) ⇌ COC(=O)C1NC(S(C)(=O)=O)CCC1Cl + Cl (hydrogen chloride)	-124.9	-122.8
COC(=O)C1CCCC(SC)N1 + OO (hydrogen peroxide) ⇌ COC(=O)C1CCCC(S(C)=O)N1 + O (water)	-214.1	-208.2
COC(=O)C1CCCC(SC)N1 + ClCl (chlorine) ⇌ COC(=O)C1CCCC(Cl)(SC)N1 + Cl (hydrogen chloride)	-138.8	-135.8
COC(=O)C1CCCC(SC)N1 + O (water) ⇌ CO (methanol) + CSC1CCCC(C(=O)O)N1	21.2	15.8
COC(=O)C1CCCC(SC)N1 + C (methane) ⇌ COC=O (methyl formate) + CSC1CCCC(C)N1	33.9	24.8
COC(=O)C1CCCC([N+](=O)[O-])N1 + ClCl (chlorine) ⇌ COC(=O)C1NC([N+](=O)[O-])CCC1Cl + Cl (hydrogen chloride)	-120.3	-116.8
COC(=O)C1CCCC([N+](=O)[O-])N1 + ClCl (chlorine) ⇌ COC(=O)C1CC(Cl)CC([N+](=O)[O-])N1 + Cl (hydrogen chloride)	-110.8	-108.3
COC(=O)C1CCCC([N+](=O)[O-])N1 + C (methane) ⇌ CC1CCCC([N+](=O)[O-])N1 + COC=O (methyl formate)	28.7	20.1
COC(=O)C1CCCC([N+](=O)[O-])N1 + O (water) ⇌ CO (methanol) + O=C(O)C1CCCC([N+](=O)[O-])N1	21.7	16.4
COC(=O)C1CCCC(c2ccccc2)N1 + O[N+](=O)[O-] (nitric acid) ⇌ COC(=O)C1CCCC(c2ccc([N+](=O)[O-])cc2)N1 + O (water)	-130.5	-123.9
COC(=O)C1CCCC(c2ccccc2)N1 + ClCl (chlorine) ⇌ COC(=O)C1CC(Cl)CC(c2ccccc2)N1 + Cl (hydrogen chloride)	-131.7	-129.5
COC(=O)C1CCCC(c2ccccc2)N1 + C (methane) ⇌ CC1CCCC(c2ccccc2)N1 + COC=O (methyl formate)	30.2	21.0
COC(=O)C1CCCC(c2ccccc2)N1 + O (water) ⇌ CO (methanol) + O=C(O)C1CCCC(c2ccccc2)N1	20.9	15.5
COC(=O)C1CCCCN1 + C (methane) ⇌ CC1CCCCN1 + COC=O (methyl formate)	31.0	22.6
COC(=O)C1CCCCN1 + ClCl (chlorine) ⇌ O=C(OCCl)C1CCCCN1 + Cl (hydrogen chloride)	-118.4	-114.6
COC(=O)C1CCCCN1 + ClCl (chlorine) ⇌ COC(=O)C1CCC(Cl)CN1 + Cl (hydrogen chloride)	-132.9	-131.5
COC(=O)C1CCCCN1 + O (water) ⇌ CO (methanol) + O=C(O)C1CCCCN1	19.9	16.6
COC1CCCC(C(C)(C)C)N1 + ClCl (chlorine) ⇌ COC1NC(C(C)(C)C)CCC1Cl + Cl (hydrogen chloride)	-133.8	-130.7
COC1CCCC(C(C)(C)C)N1 + ClCl (chlorine) ⇌ CC(C)(C)C1CCCC(OCCl)N1 + Cl (hydrogen chloride)	-142.2	-137.9
COC1CCCC(C(C)(C)C)N1 + C (methane) ⇌ CC (ethane) + COC1CCCC(C(C)C)N1	13.3	7.7
COC1CCCC(C(C)(C)C)N1 + C (methane) ⇌ CC(C)C (isobutane) + COC1CCCC(C)N1	7.1	-1.0